Molecules relaxed and distorted, calculated positions (bohr). Atoms in the order of the SMILES, hydrogens last

# NC(=O)/C=C/c1cccc(CC(=O)O)c1

Relaxed:
atom x y z
N1 5.416 6.481 3.232
C2 4.582 4.261 4.228
O3 5.127 3.597 6.364
C4 2.984 2.736 2.495
C5 2.013 0.544 3.295
C6 0.398 -1.168 1.844
C7 -0.837 -3.132 3.109
C8 -2.422 -4.770 1.812
C9 -2.781 -4.480 -0.774
C10 -1.538 -2.556 -2.074
C11 -1.900 -2.228 -4.891
C12 -3.183 0.258 -5.416
O13 -2.124 2.264 -5.593
O14 -5.709 0.011 -5.599
C15 0.039 -0.916 -0.759
H16 6.440 7.631 4.336
H17 4.869 7.077 1.522
H18 2.621 3.459 0.615
H19 2.444 0.003 5.226
H20 -0.552 -3.354 5.121
H21 -3.378 -6.273 2.810
H22 -4.016 -5.753 -1.788
H23 -0.079 -2.191 -5.843
H24 -3.033 -3.765 -5.643
H25 -6.375 1.693 -5.839
H26 0.995 0.568 -1.791

0.1019 hartree higher:
atom x y z
N1 5.416 6.481 3.232
C2 4.582 4.261 4.228
O3 5.127 3.597 6.364
C4 3.092 2.518 3.059
C5 2.013 0.544 3.295
C6 0.398 -1.168 1.844
C7 -0.837 -3.132 3.109
C8 -2.422 -4.770 1.812
C9 -2.781 -4.480 -0.774
C10 -1.538 -2.556 -2.074
C11 -1.900 -2.228 -4.891
C12 -3.183 0.258 -5.416
O13 -2.124 2.264 -5.593
O14 -5.709 0.011 -5.599
C15 0.039 -0.916 -0.759
H16 6.440 7.631 4.336
H17 4.869 7.077 1.522
H18 2.621 3.459 0.615
H19 2.444 0.003 5.226
H20 -0.552 -3.354 5.121
H21 -3.378 -6.273 2.810
H22 -4.016 -5.753 -1.788
H23 -0.079 -2.191 -5.843
H24 -3.033 -3.765 -5.643
H25 -6.375 1.693 -5.839
H26 0.995 0.568 -1.791

# C[Si](C)(C)CC(=O)OC(=O)CCCO

0.0716 hartree higher:
atom x y z
C1 -2.509 -2.342 -7.184
Si2 -1.090 -1.059 -4.229
C3 -1.717 2.387 -3.910
C4 2.369 -1.716 -4.131
C5 -2.678 -2.763 -1.485
C6 -1.800 -1.748 0.968
O7 -2.701 0.035 2.076
O8 0.253 -3.002 1.858
C9 1.436 -1.680 3.606
O10 1.402 -3.018 5.941
C11 2.829 0.502 3.431
C12 3.044 2.220 5.727
C13 0.481 3.202 6.592
O14 -0.789 4.539 4.648
H15 -4.543 -2.011 -7.246
H16 -1.675 -1.435 -8.837
H17 -2.188 -4.370 -7.352
H18 -3.739 2.782 -3.919
H19 -0.860 3.428 -5.469
H20 -0.950 3.139 -2.151
H21 2.748 -3.739 -4.232
H22 3.318 -0.812 -5.722
H23 3.229 -1.004 -2.398
H24 -2.261 -4.774 -1.627
H25 -4.706 -2.452 -1.634
H26 1.920 1.487 1.870
H27 4.697 -0.082 2.770
H28 4.242 3.820 5.229
H29 3.944 1.208 7.279
H30 -0.683 1.640 7.276
H31 0.747 4.515 8.155
H32 -1.767 3.325 3.711

Relaxed:
atom x y z
C1 -2.509 -2.342 -7.184
Si2 -1.090 -1.059 -4.229
C3 -1.717 2.387 -3.910
C4 2.369 -1.716 -4.131
C5 -2.678 -2.763 -1.485
C6 -1.800 -1.748 0.968
O7 -2.701 0.035 2.076
O8 0.253 -3.002 1.858
C9 1.431 -1.903 3.995
O10 1.402 -3.018 5.941
C11 2.829 0.502 3.431
C12 3.044 2.220 5.727
C13 0.481 3.202 6.592
O14 -0.789 4.539 4.648
H15 -4.543 -2.011 -7.246
H16 -1.675 -1.435 -8.837
H17 -2.188 -4.370 -7.352
H18 -3.739 2.782 -3.919
H19 -0.860 3.428 -5.469
H20 -0.950 3.139 -2.151
H21 2.748 -3.739 -4.232
H22 3.318 -0.812 -5.722
H23 3.229 -1.004 -2.398
H24 -2.261 -4.774 -1.627
H25 -4.706 -2.452 -1.634
H26 1.920 1.487 1.870
H27 4.697 -0.082 2.770
H28 4.242 3.820 5.229
H29 3.944 1.208 7.279
H30 -0.683 1.640 7.276
H31 0.747 4.515 8.155
H32 -1.767 3.325 3.711

# OC[C@@H]1CN1c1ccco1

0.0124 hartree higher:
atom x y z
O1 3.626 -3.752 3.158
C2 0.971 -3.724 3.363
C3 -0.250 -2.549 1.075
C4 0.688 -2.711 -1.445
N5 1.217 -0.458 -0.021
C6 -0.096 1.674 -0.839
C7 0.624 4.129 -0.915
C8 -1.475 5.496 -1.947
C9 -3.299 3.765 -2.410
O10 -2.497 1.405 -1.747
H11 4.088 -2.112 2.512
H12 0.353 -5.677 3.564
H13 0.369 -2.686 5.050
H14 -2.276 -2.279 1.167
H15 2.567 -3.909 -1.705
H16 -0.414 -2.725 -3.063
H17 2.425 4.849 -0.315
H18 -1.605 7.494 -2.291
H19 -5.179 3.880 -3.166

Relaxed:
atom x y z
O1 3.626 -3.752 3.158
C2 0.971 -3.724 3.363
C3 -0.250 -2.549 1.075
C4 0.858 -2.819 -1.469
N5 1.217 -0.458 -0.021
C6 -0.096 1.674 -0.839
C7 0.624 4.129 -0.915
C8 -1.475 5.496 -1.947
C9 -3.299 3.765 -2.410
O10 -2.497 1.405 -1.747
H11 4.088 -2.112 2.512
H12 0.353 -5.677 3.564
H13 0.369 -2.686 5.050
H14 -2.276 -2.279 1.167
H15 2.567 -3.909 -1.705
H16 -0.414 -2.725 -3.063
H17 2.425 4.849 -0.315
H18 -1.605 7.494 -2.291
H19 -5.179 3.880 -3.166

# SC/C=C/c1ccc(Cl)cc1

Relaxed:
atom x y z
S1 6.123 -1.363 5.616
C2 4.486 -3.158 3.175
C3 2.106 -1.903 2.353
C4 1.729 -1.073 -0.005
C5 -0.541 0.209 -0.946
C6 -0.877 0.480 -3.550
C7 -3.008 1.649 -4.544
C8 -4.830 2.574 -2.904
Cl9 -7.495 4.036 -4.110
C10 -4.539 2.355 -0.302
C11 -2.404 1.182 0.660
H12 6.378 0.754 4.257
H13 5.748 -3.483 1.587
H14 4.102 -4.973 4.070
H15 0.675 -1.649 3.795
H16 3.205 -1.390 -1.396
H17 0.550 -0.245 -4.824
H18 -3.255 1.845 -6.558
H19 -5.971 3.107 0.944
H20 -2.182 1.049 2.685

0.0203 hartree higher:
atom x y z
S1 6.123 -1.363 5.616
C2 4.486 -3.158 3.175
C3 2.106 -1.903 2.353
C4 1.729 -1.073 -0.005
C5 -0.541 0.209 -0.946
C6 -0.877 0.480 -3.550
C7 -3.008 1.649 -4.544
C8 -4.830 2.574 -2.904
Cl9 -7.495 4.036 -4.110
C10 -4.539 2.355 -0.302
C11 -2.404 1.182 0.660
H12 6.378 0.754 4.257
H13 5.748 -3.483 1.587
H14 4.102 -4.973 4.070
H15 0.675 -1.649 3.795
H16 3.205 -1.390 -1.396
H17 0.835 -0.391 -5.079
H18 -3.255 1.845 -6.558
H19 -5.971 3.107 0.944
H20 -2.182 1.049 2.685